Calculated electron affinities of radicals (gas phase, 298.15 K, from a machine-learned potential, ±2 kJ/mol)

radical,anion,electron affinity (kJ/mol)
CCc1ncc([S])cn1,CCc1ncc([S-])cn1,267.9